Computed proton affinities of C=CCOCC=CC1CCC1 (isolated molecules, 298.15 K, ±2 kJ/mol):

ion formed	atom	proton affinity (kJ/mol)
C=CC[OH+]CC=CC1CCC1	O	853